# Bonds broken and formed, calculated (isolated molecules, 298.15 K, bond dissociation enthalpies in kcal/mol, from a machine-learned potential, ±0.5 kcal/mol)

CC(N)CCC(N)=O + chlorine (ClCl) -> NC(=O)Cl + CC(N)CCCl; broken C-C in CC(N)CCC(N)=O 88.0, Cl-Cl in chlorine (ClCl) 57.8; formed C-Cl in NC(=O)Cl 84.4, C-Cl in CC(N)CCCl 85.0; ΔH 145.8 - 169.4 = -23.6 kcal/mol